Geometry and vibrations, computed (isolated molecules, Å, at the energy minimum)

**C=CC/C=C/N(C)C, C7H13N**

21
C7H13N
C -3.893 -0.415 -0.210
C -2.628 -0.813 -0.338
C -1.619 -0.807 0.772
C -0.446 0.081 0.467
C 0.813 -0.378 0.440
N 1.977 0.358 0.259
C 1.803 1.743 -0.113
C 3.008 -0.322 -0.500
H -4.577 -0.434 -1.046
H -4.274 -0.061 0.739
H -2.271 -1.152 -1.305
H -2.114 -0.489 1.694
H -1.256 -1.824 0.939
H -0.661 1.124 0.274
H 0.997 -1.433 0.614
H 2.778 2.221 -0.166
H 1.207 2.254 0.640
H 1.302 1.853 -1.085
H 2.770 -0.381 -1.570
H 3.952 0.208 -0.386
H 3.132 -1.333 -0.118

Harmonic vibrations (cm^-1): 52, 73, 120, 165, 198, 241, 258, 320, 334, 412, 434, 458, 559, 680, 809, 861, 908, 932, 956, 971, 1021, 1078, 1084, 1115, 1128, 1144, 1177, 1229, 1272, 1305, 1321, 1332, 1377, 1390, 1447, 1455, 1473, 1481, 1492, 1498, 1514, 1527, 1689, 1710, 2968, 2975, 3017, 3060, 3083, 3085, 3129, 3132, 3139, 3149, 3150, 3179, 3234
Zero-point energy: 5.102 eV
Entropy at 298.15 K (vibrations below 60 cm^-1 counted as 60): 403.0 J/(mol K)
Rotational constants (GHz): 5.532, 0.772, 0.734

**C=CC/C=C/N(C)C[C@H]1CO1, C9H15NO**

26
C9H15NO
C 0.795 -2.439 4.116
C 1.078 -2.186 2.839
C 1.178 -0.809 2.248
C 0.148 -0.585 1.178
C 0.475 -0.420 -0.112
N -0.391 -0.330 -1.193
C -1.806 -0.277 -0.890
C 0.041 0.543 -2.268
C -0.119 2.009 -1.970
C -0.347 2.973 -3.043
O -1.423 2.555 -2.200
H 0.715 -3.451 4.487
H 0.635 -1.635 4.823
H 1.224 -3.010 2.150
H 2.173 -0.667 1.819
H 1.064 -0.075 3.049
H -0.890 -0.613 1.485
H 1.523 -0.387 -0.394
H -2.089 -1.173 -0.341
H -2.365 -0.240 -1.821
H -2.077 0.600 -0.291
H 1.093 0.332 -2.474
H -0.534 0.307 -3.165
H 0.344 2.359 -1.053
H -0.038 4.001 -2.916
H -0.408 2.617 -4.065

Harmonic vibrations (cm^-1): 34, 52, 63, 85, 114, 135, 200, 245, 252, 305, 335, 362, 379, 438, 482, 505, 589, 682, 790, 812, 852, 873, 908, 931, 945, 959, 967, 983, 1020, 1074, 1097, 1103, 1134, 1143, 1156, 1160, 1174, 1229, 1245, 1275, 1288, 1306, 1320, 1331, 1353, 1388, 1406, 1454, 1455, 1461, 1475, 1480, 1492, 1521, 1534, 1688, 1708, 2995, 3019, 3037, 3064, 3087, 3090, 3112, 3133, 3138, 3139, 3141, 3150, 3179, 3207, 3233
Zero-point energy: 6.167 eV
Entropy at 298.15 K (vibrations below 60 cm^-1 counted as 60): 463.5 J/(mol K)
Rotational constants (GHz): 3.181, 0.384, 0.374

**C=CC/C=C\N(C)C[C@H]1CO1, C9H15NO**

26
C9H15NO
C -2.722 0.892 -1.377
C -2.831 0.140 -0.283
C -2.047 0.328 0.988
C -1.185 1.550 1.042
C 0.153 1.559 0.995
N 0.975 0.432 0.813
C 2.373 0.693 1.118
C 0.810 -0.275 -0.451
C 1.151 -1.729 -0.328
C 1.621 -2.490 -1.483
O 2.534 -2.087 -0.459
H -3.320 0.688 -2.253
H -2.035 1.726 -1.420
H -3.533 -0.687 -0.280
H -1.433 -0.559 1.167
H -2.760 0.364 1.817
H -1.679 2.505 1.161
H 0.678 2.500 1.136
H 2.454 1.111 2.119
H 2.824 1.394 0.403
H 2.935 -0.236 1.082
H 1.441 0.167 -1.236
H -0.226 -0.187 -0.772
H 0.640 -2.261 0.467
H 1.432 -3.554 -1.534
H 1.751 -1.983 -2.431

Harmonic vibrations (cm^-1): 33, 56, 61, 96, 143, 155, 189, 203, 236, 312, 331, 356, 409, 448, 490, 559, 614, 676, 755, 801, 848, 877, 898, 937, 955, 960, 965, 982, 1023, 1036, 1074, 1097, 1116, 1134, 1158, 1160, 1170, 1205, 1215, 1265, 1285, 1300, 1324, 1346, 1351, 1382, 1439, 1450, 1457, 1469, 1485, 1494, 1507, 1516, 1535, 1688, 1705, 2959, 2966, 3017, 3053, 3100, 3113, 3118, 3120, 3139, 3141, 3152, 3153, 3180, 3208, 3238
Zero-point energy: 6.161 eV
Entropy at 298.15 K (vibrations below 60 cm^-1 counted as 60): 460.3 J/(mol K)
Rotational constants (GHz): 1.524, 0.695, 0.529

**C=CC/C=C/N(C)CN, C7H14N2**

23
C7H14N2
C -0.501 2.689 -1.533
C -0.932 2.982 -0.307
C -0.747 2.122 0.914
C 0.144 0.936 0.717
C -0.294 -0.323 0.866
N 0.454 -1.491 0.800
C 1.832 -1.348 0.395
C -0.243 -2.628 0.217
N -0.479 -2.611 -1.215
H 0.033 1.771 -1.737
H -0.678 3.362 -2.360
H -1.467 3.912 -0.148
H -1.730 1.789 1.261
H -0.356 2.756 1.715
H 1.177 1.131 0.460
H -1.340 -0.496 1.101
H 2.353 -0.694 1.092
H 2.311 -2.325 0.414
H 1.940 -0.920 -0.611
H 0.331 -3.523 0.451
H -1.208 -2.705 0.717
H -0.991 -1.779 -1.481
H 0.392 -2.606 -1.728

Harmonic vibrations (cm^-1): 37, 72, 107, 132, 152, 210, 255, 292, 318, 324, 360, 458, 496, 560, 569, 630, 808, 818, 891, 905, 912, 933, 952, 975, 1024, 1051, 1078, 1097, 1133, 1150, 1184, 1208, 1262, 1319, 1325, 1349, 1371, 1391, 1404, 1421, 1447, 1458, 1477, 1493, 1494, 1526, 1668, 1690, 1714, 2972, 3008, 3043, 3065, 3080, 3118, 3126, 3142, 3142, 3153, 3175, 3239, 3506, 3595
Zero-point energy: 5.596 eV
Entropy at 298.15 K (vibrations below 60 cm^-1 counted as 60): 423.8 J/(mol K)
Rotational constants (GHz): 2.764, 0.772, 0.715

**C=CC/C=C/N(C)COC(F)(F)F, C8H12F3NO**

25
C8H12F3NO
C 3.326 3.070 -0.188
C 2.698 1.918 0.042
C 2.205 0.994 -1.033
C 0.717 0.803 -0.963
C 0.157 -0.396 -0.777
N -1.210 -0.681 -0.756
C -2.128 0.439 -0.776
C -1.599 -1.794 0.002
O -1.542 -1.459 1.433
C -1.846 -2.457 2.259
F -1.748 -2.032 3.506
F -1.031 -3.514 2.114
F -3.093 -2.920 2.073
H 3.652 3.706 0.621
H 3.533 3.402 -1.198
H 2.497 1.612 1.063
H 2.493 1.400 -2.006
H 2.691 0.020 -0.933
H 0.105 1.691 -1.054
H 0.782 -1.274 -0.662
H -1.957 1.030 -1.673
H -3.146 0.058 -0.800
H -2.010 1.084 0.099
H -0.921 -2.627 -0.169
H -2.625 -2.073 -0.226

Harmonic vibrations (cm^-1): 8, 26, 50, 71, 96, 112, 140, 190, 196, 241, 270, 319, 347, 419, 439, 442, 468, 495, 569, 612, 626, 677, 702, 814, 859, 886, 920, 935, 956, 965, 986, 1021, 1066, 1088, 1116, 1147, 1155, 1177, 1235, 1253, 1266, 1288, 1301, 1318, 1332, 1339, 1405, 1416, 1445, 1456, 1466, 1482, 1494, 1528, 1529, 1690, 1722, 3018, 3023, 3067, 3083, 3100, 3139, 3142, 3149, 3153, 3162, 3179, 3236
Zero-point energy: 5.395 eV
Entropy at 298.15 K (vibrations below 60 cm^-1 counted as 60): 498.6 J/(mol K)
Rotational constants (GHz): 1.376, 0.303, 0.275

**C=CC/C=C\N(C)COC(F)(F)F, C8H12F3NO**

25
C8H12F3NO
C 0.801 -2.689 -1.100
C 1.596 -1.628 -1.225
C 1.870 -0.607 -0.152
C 1.264 -0.900 1.189
C 0.072 -0.548 1.693
N -1.019 0.104 1.114
C -1.836 0.912 2.004
C -1.043 0.468 -0.235
O -0.358 1.765 -0.417
C -0.438 2.273 -1.645
F 0.097 1.463 -2.573
F 0.213 3.423 -1.680
F -1.703 2.501 -2.033
H 0.653 -3.372 -1.923
H 0.283 -2.896 -0.172
H 2.097 -1.452 -2.171
H 2.953 -0.536 -0.028
H 1.561 0.376 -0.512
H 1.867 -1.497 1.860
H -0.143 -0.838 2.714
H -2.804 1.089 1.537
H -1.995 0.372 2.935
H -1.376 1.876 2.229
H -0.542 -0.274 -0.848
H -2.071 0.615 -0.562

Harmonic vibrations (cm^-1): 25, 34, 58, 76, 114, 137, 159, 170, 190, 207, 280, 314, 404, 428, 445, 460, 472, 566, 603, 623, 627, 681, 693, 757, 845, 876, 908, 940, 961, 966, 976, 1021, 1032, 1070, 1096, 1119, 1154, 1175, 1231, 1244, 1254, 1287, 1310, 1324, 1352, 1359, 1429, 1442, 1448, 1458, 1479, 1494, 1501, 1532, 1537, 1688, 1713, 3025, 3039, 3085, 3086, 3099, 3134, 3143, 3154, 3160, 3167, 3181, 3240
Zero-point energy: 5.409 eV
Entropy at 298.15 K (vibrations below 60 cm^-1 counted as 60): 491.0 J/(mol K)
Rotational constants (GHz): 0.986, 0.572, 0.434